Distorted molecules: computed positions (Å) and forces (eV/Å, ±0.009); atoms in the order of the SMILES, hydrogens last

C=C(C)C[C@H](O)C(N)=O

Energy above the relaxed shape: 5.425 eV

atom x y z Fx Fy Fz
C1 0.937 -1.415 1.465 -1.631 -3.906 -7.766
C2 0.876 -1.030 0.031 -0.062 -6.648 6.324
C3 0.493 -2.164 -0.903 -0.849 16.491 -7.904
C4 1.069 0.265 -0.358 -3.074 5.469 1.946
C5 -0.514 0.937 -0.831 5.938 6.046 0.769
O6 -0.056 2.129 -1.616 0.517 -3.582 -1.086
C7 -1.204 1.582 0.292 0.509 3.599 -1.356
N8 -1.632 0.741 1.126 -1.399 -6.490 8.698
O9 -1.399 2.805 0.428 0.462 -1.112 -0.710
H10 0.880 -2.569 1.657 0.143 2.749 0.289
H11 1.310 -0.642 1.938 1.723 2.989 3.660
H12 1.123 -2.121 -1.783 0.168 -0.502 -0.056
H13 -0.604 -1.708 -1.362 2.632 -1.748 0.978
H14 0.357 -2.928 -0.524 -2.078 -13.088 6.423
H15 1.460 0.437 -1.254 1.897 0.203 -3.869
H16 1.568 1.075 0.316 -1.164 -1.797 -0.621
H17 -0.991 0.246 -1.369 -1.969 -2.387 -2.114
H18 -0.490 2.895 -1.295 -0.975 0.905 0.994
H19 -1.141 -0.237 1.387 -1.006 2.653 -1.944
H20 -1.916 1.053 2.122 0.217 0.156 -2.658

OCCC[SiH2][C@H]1CO1

Energy above the relaxed shape: 0.217 eV

atom x y z Fx Fy Fz
O1 1.519 1.117 1.128 -0.640 0.508 0.030
C2 1.475 -0.292 1.201 -0.788 -0.798 0.910
C3 1.911 -0.952 -0.103 0.647 1.326 0.532
C4 1.114 -0.423 -1.282 -0.822 -2.031 -0.901
Si5 -0.766 -0.540 -1.164 0.130 0.211 0.993
C6 -1.513 0.960 -0.257 0.652 -1.019 -1.386
C7 -2.673 0.865 0.621 -1.532 0.002 -0.708
O8 -1.405 0.993 1.156 1.004 0.217 1.398
H9 0.664 1.466 1.445 0.723 -0.383 -0.272
H10 0.430 -0.626 1.456 0.851 0.279 -0.259
H11 2.113 -0.626 2.043 -0.164 0.061 -0.427
H12 1.797 -2.025 0.031 0.107 -0.096 -0.193
H13 2.981 -0.687 -0.262 -0.568 -0.480 0.086
H14 1.392 -1.015 -2.183 -0.151 0.352 0.388
H15 1.313 0.582 -1.528 0.578 1.297 -0.046
H16 -1.200 -1.718 -0.390 0.009 -0.146 0.039
H17 -1.382 -0.617 -2.476 -0.144 0.079 -0.510
H18 -1.302 1.898 -0.731 -0.127 0.662 -0.049
H19 -3.150 -0.107 0.739 0.055 0.192 0.126
H20 -3.329 1.736 0.677 0.178 -0.233 0.248